Proton affinities (calculated, gas phase, 298.15 K, ±0.019 eV):

CSCCC(=O)O:

ion formed: atom | proton affinity (eV)
- C[SH+]CCC(=O)O: S | 8.895
- CSCCC(O)=[OH+]: O | 8.847

CSCCC(=O)OO:

- C[SH+]CCC(=O)OO: S | 8.655
- CSCCC(=[OH+])OO: O | 8.623

CSCCC(C)=O:

- CSCCC(C)=[OH+]: O | 9.036
- C[SH+]CCC(C)=O: S | 9.013

CSCCC(N)=O:

- CSCCC(N)=[OH+]: O | 9.466
- C[SH+]CCC(N)=O: S | 9.107

CSCCCC#N:

- C[SH+]CCCC#N: S | 8.604
- CSCCCC#[NH+]: N | 8.414

CSCCCCl:

- C[SH+]CCCCl: S | 8.764

CSCCCl:

- C[SH+]CCCl: S | 8.613

CSCCF:

- C[SH+]CCF: S | 8.587